# Calculated electron affinities of radicals (isolated molecules, 298.15 K, ±2 kJ/mol)

radical: anion; electron affinity (kJ/mol)
COC1([S])CCS1: COC1([S-])CCS1; 234.0
COC1C2CC[N]C21: COC1C2CC[N-]C21; 60.7
COC1CC([NH])CCN1: COC1CC([NH-])CCN1; 89.0
COC1CC(N)CC[N]1: COC1CC(N)CC[N-]1; 122.3
COC1CC([N]N)CO1: COC1CC([N-]N)CO1; 29.7
COC1CC(N[NH])CO1: COC1CC(N[NH-])CO1; 22.4